Conformers of CSc1c(C#N)cccc1C(C)C, calculated (isolated molecules, atoms numbered as in the SMILES, hydrogens last, ±0.4 kJ/mol)

conformer  shape                                  relative energy (kJ/mol)
1          C1-S2-C3-C4 71°; C9-C10-C11-C12 -59°   0.0
2          C1-S2-C3-C4 72°; C9-C10-C11-C12 -117°  5.6